## Calculated conformers (isolated molecules, atoms numbered as in the SMILES, hydrogens last, from a machine-learned potential, ±0.004 eV)

### CC(C)(CC(=O)N[C@@]12CCCC[C@@H]1CCC2)c1nnsn1

conformer,shape,energy above the lowest (eV)
1,C1-C2-C4-C5 -60°; C2-C4-C5-O6 81°; C4-C5-N7-C8 177°; C5-N7-C8-C9 179°; C1-C2-C17-N18 163°; N7 on C8 axial; C16 on C8 equatorial; C14 on C13 axial,0.000
2,C1-C2-C4-C5 74°; C2-C4-C5-O6 -18°; C4-C5-N7-C8 -175°; C5-N7-C8-C9 62°; C1-C2-C17-N18 -158°; N7 on C8 equatorial; C16 on C8 axial; C14 on C13 equatorial,0.098
3,C1-C2-C4-C5 -68°; C2-C4-C5-O6 6°; C4-C5-N7-C8 -179°; C5-N7-C8-C9 66°; C1-C2-C17-N18 -27°; N7 on C8 axial; C16 on C8 equatorial; C14 on C13 axial,0.119
4,C1-C2-C4-C5 56°; C2-C4-C5-O6 18°; C4-C5-N7-C8 -174°; C5-N7-C8-C9 61°; C1-C2-C17-N18 172°; N7 on C8 equatorial; C16 on C8 axial; C14 on C13 equatorial,0.180
5,C1-C2-C4-C5 64°; C2-C4-C5-O6 -7°; C4-C5-N7-C8 -178°; C5-N7-C8-C9 63°; C1-C2-C17-N18 11°; N7 on C8 equatorial; C16 on C8 axial; C14 on C13 equatorial,0.219

### CC(C)(CC(=O)N[C@@H]1CCc2cnccc2C1)c1ccccn1

conformer,shape,energy above the lowest (eV)
1,C1-C2-C4-C5 64°; C2-C4-C5-O6 -87°; C4-C5-N7-C8 -173°; C5-N7-C8-C9 -113°; C1-C2-C18-C19 12°; hydrogen bond N7-H···N23 2.30 Å,0.000
2,C1-C2-C4-C5 -68°; C2-C4-C5-O6 79°; C4-C5-N7-C8 169°; C5-N7-C8-C9 -77°; C1-C2-C18-C19 -7°,0.026
3,C1-C2-C4-C5 67°; C2-C4-C5-O6 -83°; C4-C5-N7-C8 -167°; C5-N7-C8-C9 -86°; C1-C2-C18-C19 -1°,0.045
4,C1-C2-C4-C5 -161°; C2-C4-C5-O6 97°; C4-C5-N7-C8 174°; C5-N7-C8-C9 63°; C1-C2-C18-C19 65°; hydrogen bond N7-H···N23 2.04 Å,0.138
5,C1-C2-C4-C5 -54°; C2-C4-C5-O6 -27°; C4-C5-N7-C8 171°; C5-N7-C8-C9 -72°; C1-C2-C18-C19 5°,0.216

### CC(C)(CC(=O)O)[C@@H]1[C@@H](Cc2cnon2)C[C@@H](SCO)[C@@H]1CO

conformer,shape,energy above the lowest (eV)
1,C1-C2-C4-C5 170°; C2-C4-C5-O6 -119°; C4-C5-O7-H32 -174°; C1-C2-C8-C9 49°; C8-C9-C10-C11 63°,0.000
2,C1-C2-C4-C5 -176°; C2-C4-C5-O6 -98°; C4-C5-O7-H32 178°; C1-C2-C8-C9 -85°; C8-C9-C10-C11 176°; hydrogen bond O20-H···O23 1.96 Å,0.006
3,C1-C2-C4-C5 -51°; C2-C4-C5-O6 -73°; C4-C5-O7-H32 -180°; C1-C2-C8-C9 -57°; C8-C9-C10-C11 -178°,0.048
4,C1-C2-C4-C5 -78°; C2-C4-C5-O6 -143°; C4-C5-O7-H32 -179°; C1-C2-C8-C9 -77°; C8-C9-C10-C11 50°; hydrogen bond O20-H···O23 1.93 Å,0.070
5,C1-C2-C4-C5 78°; C2-C4-C5-O6 137°; C4-C5-O7-H32 178°; C1-C2-C8-C9 169°; C8-C9-C10-C11 62°,0.105

### CC(C)(CC(=O)O)[C@@H]1[C@@H](Cc2cnon2)C[C@@H](SCO)[C@H]1CO

conformer,shape,energy above the lowest (eV)
1,C1-C2-C4-C5 52°; C2-C4-C5-O6 71°; C4-C5-O7-H32 180°; C1-C2-C8-C9 -55°; C8-C9-C10-C11 61°; hydrogen bond O20-H···O23 1.86 Å,0.000
2,C1-C2-C4-C5 -68°; C2-C4-C5-O6 26°; C4-C5-O7-H32 -176°; C1-C2-C8-C9 -55°; C8-C9-C10-C11 -178°,0.048
3,C1-C2-C4-C5 -53°; C2-C4-C5-O6 -80°; C4-C5-O7-H32 -180°; C1-C2-C8-C9 -54°; C8-C9-C10-C11 -174°,0.108
4,C1-C2-C4-C5 61°; C2-C4-C5-O6 106°; C4-C5-O7-H32 -178°; C1-C2-C8-C9 -53°; C8-C9-C10-C11 55°,0.128
5,C1-C2-C4-C5 61°; C2-C4-C5-O6 2°; C4-C5-O7-H32 -180°; C1-C2-C8-C9 -54°; C8-C9-C10-C11 -178°,0.180